**Tautomers (computed, isolated molecules, 298.15 K, ±1.7 kJ/mol)**

tautomer A: tautomer B | ΔH (A to B) (kJ/mol) | ΔG (A to B) (kJ/mol)
Sc1nc(C2CC2)co1: S=c1[nH]c(C2CC2)co1 | -17 | -15